## Bonds broken and formed (calculated, gas phase, 298.15 K, bond dissociation enthalpies in kJ/mol, ±2 kJ/mol)

CN(CS(C)(=O)=O)C(=O)CS + Cl → CN(C(=O)CS)C(Cl)S(C)(=O)=O + [H][H]; broken C-H in CN(CS(C)(=O)=O)C(=O)CS 408.8, Cl-H in Cl 431.1; formed C-Cl in CN(C(=O)CS)C(Cl)S(C)(=O)=O 322.2, H-H in [H][H] 435.4; ΔH 839.9 - 757.6 = 82.3 kJ/mol

Cc1ccc(C(=O)CS(C)(=O)=O)cc1 + C → Cc1ccc(C)cc1 + CS(=O)(=O)CC=O; broken C-C in Cc1ccc(C(=O)CS(C)(=O)=O)cc1 426.3, C-H in C 438.0; formed C-C in Cc1ccc(C)cc1 431.9, C-H in CS(=O)(=O)CC=O 380.8; ΔH 864.3 - 812.7 = 51.6 kJ/mol